Effects of one substituent, computed (gas phase, 298.15 K, machine-learned potential, ±0.02 eV):

**Bond dissociation enthalpy**

substituent,molecule,product,bond dissociation enthalpy (eV)
ethynyl,C#CCCCC[N+](=O)[O-],C#CCC[CH]C[N+](=O)[O-] + [H],4.348
acetoxy,CC(=O)OCCCC[N+](=O)[O-],CC(=O)OCC[CH]C[N+](=O)[O-] + [H],4.328
acetamido,CC(=O)NCCCC[N+](=O)[O-],CC(=O)NCC[CH]C[N+](=O)[O-] + [H],4.285
mercapto,O=[N+]([O-])CCCCS,O=[N+]([O-])C[CH]CCS + [H],4.320
hydroxymethyl,O=[N+]([O-])CCCCCO,O=[N+]([O-])C[CH]CCCO + [H],4.319
cyano,N#CCCCC[N+](=O)[O-],N#CCC[CH]C[N+](=O)[O-] + [H],4.339
methylperoxy,COOCCCC[N+](=O)[O-],COOCC[CH]C[N+](=O)[O-] + [H],4.268
methylthio,CSCCCC[N+](=O)[O-],CSCC[CH]C[N+](=O)[O-] + [H],4.316

substituent,molecule,product,bond dissociation enthalpy (eV)
methyl,CCCC(C)CN,CCCC(C)[CH]N + [H],3.998
hydroxy,CCCC(O)CN,CCCC(O)[CH]N + [H],4.045
H,CCCCCN,CCCC[CH]N + [H],3.990
hydroxymethyl,CCCC(CN)CO,CCCC([CH]N)CO + [H],4.045
allyl,C=CCC(CN)CCC,C=CCC([CH]N)CCC + [H],3.977
carbamoyl,CCCC(CN)C(N)=O,CCCC([CH]N)C(N)=O + [H],4.030
4-(trifluoromethyl)phenyl,CCCC(CN)c1ccc(C(F)(F)F)cc1,CCCC([CH]N)c1ccc(C(F)(F)F)cc1 + [H],3.972
methylthio,CCCC(CN)SC,CCCC([CH]N)SC + [H],3.909

**Esterification with methanol with CO**

substituent,molecule,product,reaction enthalpy (eV)
carboxymethyl,O=C(O)CNCC(=O)O,COC(=O)CNCC(=O)O + O,-0.251
2-thienyl,O=C(O)CNc1cccs1,COC(=O)CNc1cccs1 + O,-0.226
phenyl,O=C(O)CNc1ccccc1,COC(=O)CNc1ccccc1 + O,-0.223
dimethylphosphino,CP(C)NCC(=O)O,COC(=O)CNP(C)C + O,-0.219
H,NCC(=O)O (glycine),COC(=O)CN + O,-0.210
silyl,O=C(O)CN[SiH3],COC(=O)CN[SiH3] + O,-0.219
acetyl,CC(=O)NCC(=O)O,COC(=O)CNC(C)=O + O,-0.224
cyanomethyl,N#CCNCC(=O)O,COC(=O)CNCC#N + O,-0.226